**Computed binding of pairs of molecules (isolated molecules, best geometry found, against the relaxed molecules far apart, machine-learned potential, ±0.4 kJ/mol)**

| pair | interaction energy (kJ/mol) | closest contact |
| --- | --- | --- |
| CSC[C@@H]1CO1 with methane, C | -1.9 | H···H 2.53 Å |
| C[C@@H](F)CN with dimethyl ether, COC | -15.7 | H···O 2.22 Å |
| NCCC=S with hydrogen cyanide, C#N | -24.8 | N···H 2.09 Å |

19
CSC[C@@H]1CO1 and C, interaction energy -1.9 kJ/mol
C 0.436 -2.500 0.685
S -0.071 -1.623 -0.803
C -1.196 -0.438 -0.029
C -1.802 0.430 -1.090
C -1.124 1.648 -1.524
O -2.258 1.710 -0.651
H -0.416 -2.983 1.158
H 0.914 -1.817 1.385
H 1.153 -3.259 0.383
H -1.972 -0.979 0.512
H -0.645 0.188 0.673
H -2.470 -0.062 -1.788
H -0.179 1.908 -1.063
H -1.295 2.032 -2.521
C 2.184 1.148 0.934
H 2.916 0.673 1.580
H 1.832 0.431 0.195
H 1.349 1.501 1.534
H 2.645 1.992 0.429

22
C[C@@H](F)CN and COC, interaction energy -15.7 kJ/mol
C -2.270 0.028 -1.775
C -1.067 -0.751 -2.243
F -0.707 -0.278 -3.514
C 0.150 -0.626 -1.353
N 0.538 0.768 -1.196
H -3.075 -0.057 -2.501
H -2.618 -0.371 -0.822
H -2.007 1.073 -1.640
H -1.314 -1.806 -2.372
H -0.102 -1.027 -0.370
H 0.939 -1.260 -1.771
H 1.259 0.842 -0.490
H 0.914 1.119 -2.066
C 2.086 -0.157 2.752
O 1.344 0.385 1.684
C 0.024 0.693 2.079
H 3.091 -0.346 2.388
H 2.132 0.541 3.593
H 1.644 -1.096 3.100
H -0.483 1.099 1.208
H 0.021 1.432 2.885
H -0.499 -0.205 2.425

15
NCCC=S and C#N, interaction energy -24.8 kJ/mol
N 1.272 -0.088 0.381
C 0.413 -0.983 -0.395
C -1.052 -0.569 -0.244
C -1.529 -0.820 1.150
S -1.884 0.315 2.243
H 1.012 -0.111 1.360
H 2.234 -0.395 0.329
H 0.522 -2.036 -0.115
H 0.693 -0.895 -1.444
H -1.172 0.483 -0.494
H -1.651 -1.169 -0.932
H -1.601 -1.870 1.432
C 0.921 2.698 -1.072
N 0.741 3.631 -1.726
H 1.083 1.811 -0.472